# Isomers (calculated, gas phase, 298.15 K)

## C13H12O2 (±0.2 kcal/mol)

isomer	ΔH relative to the lowest isomer listed (kcal/mol)
C/C(=C/c1ccco1)Oc1ccccc1	0.0
C/C(=C\c1ccco1)Oc1ccccc1	1.2

## C12H17FN4OS (±0.8 kcal/mol)

isomer	ΔH relative to the lowest isomer listed (kcal/mol)
C=Cc1nncnc1NC[C@]1(F)CCC[C@H](SC)O1	0.0
CS/C(=C/c1nnc(F)o1)[C@]12CNCC[C@H]1CCN2	12.7

## C7H6BrF3O (±0.2 kcal/mol)

isomer	ΔH relative to the lowest isomer listed (kcal/mol)
FC(F)(F)O/C=C/C=C/C=C\Br	0.0
FC(F)(F)O/C=C/C=C/C=C/Br	0.6
FC(F)(F)O/C=C/C=C\C=C/Br	1.5
FC(F)(F)O/C=C/C=C\C=C\Br	1.9

## C10H11ClO3 (±0.6 kcal/mol)

isomer	ΔH relative to the lowest isomer listed (kcal/mol)
O=C(O)CC[C@H](O)c1ccc(Cl)cc1	0.0
O=C(O)C[C@H](CO)c1ccc(Cl)cc1	2.9
O=C(O)CC[C@H](Cl)Oc1ccccc1	4.9
O=C(O)C[C@H](Cl)COc1ccccc1	8.7
O=C(CO)C[C@H](O)c1ccc(Cl)cc1	19.5
O=CC[C@H](O)[C@H](O)c1ccc(Cl)cc1	21.2
O=C[C@H](O)[C@@H](O)Cc1ccc(Cl)cc1	21.8

## C7H12FNO (±0.5 kcal/mol)

isomer	ΔH relative to the lowest isomer listed (kcal/mol)
NC(=O)[C@H]1CC[C@@H](CF)C1	0.0
C=CCCC(=O)NCCF	20.1
CN(C)/C=C/C(=O)CCF	33.3
O=CN(CCF)CC1CC1	35.5
C=CCCC(=N)OCCF	37.8
C=C[C@H](F)N/C=C\CCO	44.2
CN(C)CC(=O)/C=C/CF	45.2
CC[C@H]1CCN(F)C(=O)C1	50.2

## C5H10BrNOS (±0.19 kcal/mol)

isomer	ΔH relative to the lowest isomer listed (kcal/mol)
CO/C(CSC)=N/CBr	0.0
CO/C(CSC)=N\CBr	3.2